# Calculated electron affinities of radicals (gas phase, 298.15 K, ±0.02 eV)

radical: anion | electron affinity (eV)
- C=CCC=CC(=O)[CH]C: C=CCC=CC(=O)[CH-]C | 1.842